**Calculated bond lengths and angles of NC(=O)c1csc(N)n1 (isolated molecules, atoms numbered as in the SMILES, hydrogens last)**

bond: length (Å)
- N1-C2: 1.352
- C2=O3: 1.218
- C2-C4: 1.488
- C4:C5: 1.356
- C5:S6: 1.719
- S6:C7: 1.740
- C7-N8: 1.375
- C7:N9: 1.298
- N9:C4: 1.382
- N1-H10: 1.002
- N1-H11: 1.003
- C5-H12: 1.075
- N8-H13: 1.005
- N8-H14: 1.007

angle: value (degrees)
- N1-C2-O3: 124.2
- N1-C2-C4: 113.8
- O3-C2-C4: 122.0
- C2-C4-C5: 123.1
- C2-C4-N9: 120.6
- C5-C4-N9: 116.3
- C4-C5-S6: 109.6
- C5-S6-C7: 89.1
- S6-C7-N8: 121.1
- S6-C7-N9: 115.0
- N8-C7-N9: 123.8
- C7-N9-C4: 110.0